Electron affinities of radicals (computed, gas phase, 298.15 K, ±0.03 eV)

radical	anion	electron affinity (eV)
CC1COC(=O)[C]1c1ccc(Cl)cc1	CC1COC(=O)[C-]1c1ccc(Cl)cc1	2.269